## Geometry (calculated, gas phase, Å, at the energy minimum)

### O=C[C@@H](/C=C/C(F)(F)F)C(F)(F)F, C6H4F6O

Rotational constants (GHz): 1.301, 0.406, 0.351

17
C6H4F6O
O -1.409 -0.532 -2.276
C -1.639 0.395 -1.546
C -0.865 0.630 -0.251
C 0.300 -0.299 -0.128
C 0.472 -1.096 0.920
C 1.637 -2.020 1.044
F 2.473 -1.940 0.010
F 2.339 -1.754 2.153
F 1.231 -3.292 1.137
C -0.431 2.083 -0.183
F 0.389 2.391 -1.193
F -1.489 2.899 -0.262
F 0.204 2.357 0.954
H -2.436 1.121 -1.766
H -1.565 0.492 0.578
H 1.012 -0.306 -0.941
H -0.221 -1.129 1.749

### CN[C@@H]1C[C@H]2CC[C@H]21, C7H13N

Rotational constants (GHz): 4.096, 1.507, 1.239

21
C7H13N
C 0.979 2.584 0.287
N 1.448 1.372 -0.366
C 0.733 0.199 0.074
C 1.063 -1.090 -0.707
C -0.437 -1.394 -0.827
C -1.080 -1.976 0.460
C -1.635 -0.575 0.827
C -0.780 0.037 -0.291
H 1.232 2.537 1.346
H -0.104 2.737 0.206
H 1.483 3.449 -0.141
H 1.349 1.464 -1.370
H 0.888 0.102 1.152
H 1.505 -0.839 -1.672
H 1.691 -1.831 -0.214
H -0.812 -1.788 -1.768
H -1.836 -2.740 0.296
H -0.343 -2.366 1.163
H -1.449 -0.210 1.837
H -2.701 -0.501 0.618
H -1.194 0.832 -0.909

### CC(C)CC(=O)OC(C)C, C8H16O2

Rotational constants (GHz): 3.021, 0.596, 0.554

26
C8H16O2
C 2.832 -2.152 -0.961
C 2.104 -1.124 -0.105
C 2.737 0.253 -0.259
C 0.628 -1.089 -0.480
C -0.213 -0.271 0.465
O 0.085 -0.001 1.602
O -1.368 0.098 -0.114
C -2.289 0.850 0.712
C -1.884 2.309 0.717
C -3.658 0.621 0.117
H 3.889 -2.197 -0.699
H 2.408 -3.148 -0.834
H 2.762 -1.890 -2.019
H 2.172 -1.420 0.943
H 2.676 0.585 -1.299
H 2.240 0.991 0.368
H 3.790 0.228 0.021
H 0.489 -0.707 -1.493
H 0.209 -2.099 -0.471
H -2.230 0.445 1.721
H -2.588 2.886 1.316
H -0.890 2.430 1.140
H -1.892 2.702 -0.300
H -4.409 1.152 0.701
H -3.693 0.989 -0.907
H -3.906 -0.439 0.115

### CSc1cccc(C(N)=O)n1, C7H8N2OS

Rotational constants (GHz): 1.616, 0.695, 0.488

19
C7H8N2OS
C 1.116 1.311 2.489
S -0.410 2.028 1.874
C -0.714 1.016 0.470
C -1.865 1.286 -0.286
C -2.126 0.500 -1.390
C -1.244 -0.529 -1.718
C -0.137 -0.711 -0.911
C 0.837 -1.810 -1.242
N 1.879 -1.900 -0.390
O 0.671 -2.539 -2.202
N 0.134 0.042 0.169
H 1.906 1.403 1.750
H 1.372 1.881 3.378
H 0.968 0.267 2.749
H -2.524 2.093 0.003
H -3.005 0.682 -1.991
H -1.389 -1.179 -2.566
H 1.948 -1.247 0.369
H 2.582 -2.594 -0.555